**Reaction enthalpies from bond strengths (computed, gas phase, 298.15 K, bond dissociation enthalpies in kJ/mol, machine-learned potential, ±2 kJ/mol)**

C=Cc1cccc(NCCC)c1 + BrBr → CCCNc1cccc(Br)c1 + C=CBr
Broken: C-C in C=Cc1cccc(NCCC)c1 483.4, Br-Br in BrBr 192.5
Formed: C-Br in CCCNc1cccc(Br)c1 344.7, C-Br in C=CBr 333.9
ΔH = 675.9 - 678.6 = -2.7 kJ/mol